**Computed proton affinities (isolated molecules, 298.15 K, ±0.5 kcal/mol)**

Clc1ccc(Cc2ccccc2)nn1

ion formed	atom	proton affinity (kcal/mol)
Clc1ccc(Cc2ccccc2)[nH+]n1	N	224.5
Clc1ccc(Cc2ccccc2)n[nH+]1	N	219.6

Clc1ccc(Cl)nn1

ion formed	atom	proton affinity (kcal/mol)
Clc1ccc(Cl)[nH+]n1	N	209.0

FC(F)(F)c1ccc(-c2ccccc2)nn1

ion formed	atom	proton affinity (kcal/mol)
FC(F)(F)c1ccc(-c2ccccc2)[nH+]n1	N	218.6
FC(F)(F)c1ccc(-c2ccccc2)n[nH+]1	N	215.3

FC(F)(F)c1ccc(Br)nn1

ion formed	atom	proton affinity (kcal/mol)
FC(F)(F)c1ccc(Br)[nH+]n1	N	206.4
FC(F)(F)c1ccc(Br)n[nH+]1	N	205.3

FC(F)(F)c1ccc(C2CC2)nn1

ion formed	atom	proton affinity (kcal/mol)
FC(F)(F)c1ccc(C2CC2)[nH+]n1	N	217.1
FC(F)(F)c1ccc(C2CC2)n[nH+]1	N	214.2

FC(F)(F)c1ccc(S)nn1

ion formed	atom	proton affinity (kcal/mol)
FC(F)(F)c1ccc(S)n[nH+]1	N	209.4
FC(F)(F)c1ccc(S)[nH+]n1	N	209.0
FC(F)(F)c1ccc([SH2+])nn1	S	172.1

FC(F)(F)c1cccnn1

ion formed	atom	proton affinity (kcal/mol)
FC(F)(F)c1ccc[nH+]n1	N	208.9
FC(F)(F)c1cccn[nH+]1	N	208.3

Fc1ccc(Br)nn1

ion formed	atom	proton affinity (kcal/mol)
Fc1ccc(Br)[nH+]n1	N	208.3
Fc1ccc(Br)n[nH+]1	N	205.1